Acidities of COc1oc(NC(C)=O)cc1[N+](=O)[O-] (computed, isolated molecules, 298.15 K, machine-learned potential, ±0.6 kcal/mol)

ion formed                             atom  deprotonation enthalpy (kcal/mol)
COc1oc([N-]C(C)=O)cc1[N+](=O)[O-]      N     330.7
[CH2-]C(=O)Nc1cc([N+](=O)[O-])c(OC)o1  C     359.0